Calculated conformers (gas phase, atoms numbered as in the SMILES, hydrogens last, machine-learned potential, ±0.1 kcal/mol)

**O=C(O)C[C@@H]1C=C[C@H](CO)C=C1**

| conformer | shape | ΔE (kcal/mol) |
| --- | --- | --- |
| 1 | O1-C2-O3-H13 9°; O1-C2-C4-C5 -83°; C2-C4-C5-C6 62°; C7-C8-C9-O10 -66°; C8-C9-O10-H22 58°; hydrogen bond O10-H···O1 2.11 Å | 0.00 |
| 2 | O1-C2-O3-H13 0°; O1-C2-C4-C5 10°; C2-C4-C5-C6 -169°; C7-C8-C9-O10 -60°; C8-C9-O10-H22 53° | 1.52 |
| 3 | O1-C2-O3-H13 3°; O1-C2-C4-C5 -107°; C2-C4-C5-C6 47°; C7-C8-C9-O10 -63°; C8-C9-O10-H22 -37° | 2.02 |
| 4 | O1-C2-O3-H13 -1°; O1-C2-C4-C5 -11°; C2-C4-C5-C6 -67°; C7-C8-C9-O10 62°; C8-C9-O10-H22 -73° | 2.27 |
| 5 | O1-C2-O3-H13 -1°; O1-C2-C4-C5 -13°; C2-C4-C5-C6 -67°; C7-C8-C9-O10 174°; C8-C9-O10-H22 74° | 2.31 |

**O=C(O)C[C@@H]1C=C[C@@H](CO)C=C1**

| conformer | shape | ΔE (kcal/mol) |
| --- | --- | --- |
| 1 | O1-C2-O3-H13 -1°; O1-C2-C4-C5 -13°; C2-C4-C5-C6 -66°; C7-C8-C9-O10 64°; C8-C9-O10-H22 -47° | 0.00 |
| 2 | O1-C2-O3-H13 -1°; O1-C2-C4-C5 -11°; C2-C4-C5-C6 -68°; C7-C8-C9-O10 -172°; C8-C9-O10-H22 -175° | 0.64 |
| 3 | O1-C2-O3-H13 -1°; O1-C2-C4-C5 -13°; C2-C4-C5-C6 -67°; C7-C8-C9-O10 -62°; C8-C9-O10-H22 75° | 0.72 |
| 4 | O1-C2-O3-H13 0°; O1-C2-C4-C5 12°; C2-C4-C5-C6 -169°; C7-C8-C9-O10 -62°; C8-C9-O10-H22 76° | 0.76 |
| 5 | O1-C2-O3-H13 1°; O1-C2-C4-C5 14°; C2-C4-C5-C6 -168°; C7-C8-C9-O10 -171°; C8-C9-O10-H22 -173° | 0.76 |

**N#CN1CCO[C@H](C(=O)O)C1**

| conformer | shape | ΔE (kcal/mol) |
| --- | --- | --- |
| 1 | O6-C7-C8-O9 -171°; C7-C8-O10-H17 -3°; hydrogen bond O10-H···O6 1.92 Å | 0.00 |
| 2 | O6-C7-C8-O9 0°; C7-C8-O10-H17 -179° | 0.51 |
| 3 | O6-C7-C8-O9 -168°; C7-C8-O10-H17 177° | 1.19 |
| 4 | O6-C7-C8-O9 -142°; C7-C8-O10-H17 178° | 1.22 |
| 5 | O6-C7-C8-O9 -4°; C7-C8-O10-H17 180° | 1.47 |

19
N#CN1CCO[C@H](C(=O)O)C1 conformer 1, 0.00 kcal/mol
N 1.958 2.429 2.367
C 1.474 1.610 1.701
N 0.929 0.633 0.959
C 1.740 0.184 -0.177
C 1.142 -1.102 -0.705
O -0.222 -0.908 -1.059
C -0.992 -0.496 0.057
C -2.445 -0.370 -0.376
O -3.275 0.113 0.342
O -2.723 -0.845 -1.591
C -0.484 0.820 0.613
H 1.753 0.942 -0.967
H 2.757 0.013 0.168
H 1.654 -1.422 -1.608
H 1.213 -1.887 0.053
H -0.942 -1.259 0.842
H -1.892 -1.151 -1.984
H -1.043 1.089 1.504
H -0.603 1.608 -0.138

19
N#CN1CCO[C@H](C(=O)O)C1 conformer 2, 0.51 kcal/mol
N 3.068 -0.289 1.998
C 2.075 -0.101 1.425
N 0.913 0.080 0.779
C 0.062 1.161 1.295
C -1.312 1.007 0.682
O -1.243 0.988 -0.742
C -0.398 -0.010 -1.247
C -0.968 -1.409 -1.037
O -2.012 -1.677 -0.513
O -0.141 -2.334 -1.565
C 1.011 0.113 -0.682
H 0.005 1.072 2.378
H 0.493 2.134 1.037
H -1.934 1.861 0.933
H -1.787 0.094 1.043
H -0.352 0.145 -2.326
H -0.557 -3.193 -1.419
H 1.637 -0.707 -1.018
H 1.439 1.063 -1.018

19
N#CN1CCO[C@H](C(=O)O)C1 conformer 3, 1.19 kcal/mol
N 1.342 -2.710 -2.223
C 0.887 -1.836 -1.609
N 0.399 -0.815 -0.888
C 0.023 0.379 -1.654
C -0.165 1.514 -0.674
O -1.129 1.184 0.319
C -0.817 0.012 1.029
C 0.371 0.143 1.982
O 0.897 -0.805 2.500
O 0.719 1.413 2.230
C -0.615 -1.178 0.105
H 0.823 0.610 -2.353
H -0.901 0.199 -2.213
H -0.551 2.395 -1.180
H 0.788 1.762 -0.202
H -1.679 -0.186 1.668
H 1.440 1.371 2.873
H -0.266 -2.036 0.672
H -1.566 -1.416 -0.382

19
N#CN1CCO[C@H](C(=O)O)C1 conformer 4, 1.22 kcal/mol
N -2.986 -2.237 1.299
C -2.211 -1.519 0.816
N -1.349 -0.653 0.262
C -1.226 -0.729 -1.197
C -0.478 0.499 -1.665
O 0.788 0.592 -1.030
C 0.638 0.693 0.368
C 2.005 0.868 0.998
O 2.325 0.358 2.038
O 2.791 1.688 0.293
C -0.055 -0.529 0.941
H -0.683 -1.633 -1.492
H -2.225 -0.757 -1.629
H -0.282 0.446 -2.732
H -1.067 1.396 -1.448
H 0.047 1.586 0.613
H 3.621 1.755 0.782
H -0.220 -0.410 2.007
H 0.566 -1.414 0.775

**O=C(Nc1cccnc1)[C@H]1CCC[C@]23CCCC[C@H]2C[C@H]13**

| conformer | shape | ΔE (kcal/mol) |
| --- | --- | --- |
| 1 | O1-C2-N3-C4 -2°; C2-N3-C4-C5 0°; O1-C2-C10-C11 -52° | 0.00 |
| 2 | O1-C2-N3-C4 4°; C2-N3-C4-C5 -7°; O1-C2-C10-C11 -80° | 0.79 |
| 3 | O1-C2-N3-C4 1°; C2-N3-C4-C5 2°; O1-C2-C10-C11 11° | 1.35 |
| 4 | O1-C2-N3-C4 -1°; C2-N3-C4-C5 179°; O1-C2-C10-C11 -51° | 1.42 |
| 5 | O1-C2-N3-C4 -3°; C2-N3-C4-C5 2°; O1-C2-C10-C11 -14° | 1.51 |

**O=C(Nc1cccnc1)[C@H]1CCC[C@]23CCCC[C@H]2C[C@@H]13**

| conformer | shape | ΔE (kcal/mol) |
| --- | --- | --- |
| 1 | O1-C2-N3-C4 -7°; C2-N3-C4-C5 7°; O1-C2-C10-C11 1° | 0.00 |
| 2 | O1-C2-N3-C4 -4°; C2-N3-C4-C5 3°; O1-C2-C10-C11 -2° | 0.50 |
| 3 | O1-C2-N3-C4 -6°; C2-N3-C4-C5 -171°; O1-C2-C10-C11 0° | 1.84 |
| 4 | O1-C2-N3-C4 0°; C2-N3-C4-C5 2°; O1-C2-C10-C11 -165° | 2.26 |
| 5 | O1-C2-N3-C4 -1°; C2-N3-C4-C5 -1°; O1-C2-C10-C11 -165° | 2.28 |

**O=C(Nc1cccnc1)[C@H]1CCC[C@]23CCCC[C@@H]2C[C@@H]13**

| conformer | shape | ΔE (kcal/mol) |
| --- | --- | --- |
| 1 | O1-C2-N3-C4 -2°; C2-N3-C4-C5 0°; O1-C2-C10-C11 -9° | 0.00 |
| 2 | O1-C2-N3-C4 1°; C2-N3-C4-C5 -2°; O1-C2-C10-C11 -115° | 0.41 |
| 3 | O1-C2-N3-C4 1°; C2-N3-C4-C5 0°; O1-C2-C10-C11 -105° | 0.43 |
| 4 | O1-C2-N3-C4 -2°; C2-N3-C4-C5 -178°; O1-C2-C10-C11 -5° | 0.61 |
| 5 | O1-C2-N3-C4 4°; C2-N3-C4-C5 168°; O1-C2-C10-C11 -123° | 0.99 |